Conformers, calculated (gas phase, atoms numbered as in the SMILES, hydrogens last, ±0.004 eV)

CC(C)(C)CC(C)(C)Br

conformer: shape, relative energy (eV)
1: C1-C2-C5-C6 170°; C2-C5-C6-C7 43°, 0.000
2: C1-C2-C5-C6 -49°; C2-C5-C6-C7 -53°, 0.011

CC(C)(C)CC(C)(C)C(C)(C)C

1: C1-C2-C5-C6 171°; C2-C5-C6-C7 40°; C5-C6-C9-C10 165°, 0.000
2: C1-C2-C5-C6 161°; C2-C5-C6-C7 -62°; C5-C6-C9-C10 -81°, 0.175

CC(C)(C)CC(C)(C)C(N)=O

1: C1-C2-C5-C6 164°; C2-C5-C6-C7 55°; C5-C6-C9-N10 141°; C6-C9-N10-H29 -8°, 0.000
2: C1-C2-C5-C6 -165°; C2-C5-C6-C7 -55°; C5-C6-C9-N10 53°; C6-C9-N10-H29 10°, 0.040
3: C1-C2-C5-C6 51°; C2-C5-C6-C7 -73°; C5-C6-C9-N10 77°; C6-C9-N10-H29 -170°, 0.053
4: C1-C2-C5-C6 167°; C2-C5-C6-C7 -75°; C5-C6-C9-N10 103°; C6-C9-N10-H29 178°, 0.127

CC(C)(C)CC(C)(C)C1CC1

1: C1-C2-C5-C6 -52°; C2-C5-C6-C7 74°; C5-C6-C9-C10 174°, 0.000
2: C1-C2-C5-C6 76°; C2-C5-C6-C7 -49°; C5-C6-C9-C10 87°, 0.027
3: C1-C2-C5-C6 -77°; C2-C5-C6-C7 50°; C5-C6-C9-C10 -141°, 0.027
4: C1-C2-C5-C6 -173°; C2-C5-C6-C7 -152°; C5-C6-C9-C10 -64°, 0.241

CC(C)(C)CC(C)(C)CO

1: C1-C2-C5-C6 49°; C2-C5-C6-C7 -71°; C5-C6-C9-O10 59°; C6-C9-O10-H30 -72°, 0.000
2: C1-C2-C5-C6 74°; C2-C5-C6-C7 78°; C5-C6-C9-O10 -177°; C6-C9-O10-H30 74°, 0.020
3: C1-C2-C5-C6 -168°; C2-C5-C6-C7 77°; C5-C6-C9-O10 -177°; C6-C9-O10-H30 179°, 0.030
4: C1-C2-C5-C6 -170°; C2-C5-C6-C7 -168°; C5-C6-C9-O10 78°; C6-C9-O10-H30 72°, 0.041
5: C1-C2-C5-C6 -76°; C2-C5-C6-C7 -74°; C5-C6-C9-O10 174°; C6-C9-O10-H30 -69°, 0.042

CC(C)(C)CC(C)(C)Cl

1: C1-C2-C5-C6 51°; C2-C5-C6-C7 170°, 0.000
2: C1-C2-C5-C6 48°; C2-C5-C6-C7 -77°, 0.022